Bonds broken and formed, computed (isolated molecules, 298.15 K, bond dissociation enthalpies in kJ/mol, ±2 kJ/mol)

N#CCNC(=S)NOC(F)(F)F + methane, C → CCC#N + NC(=S)NOC(F)(F)F; broken C-N in N#CCNC(=S)NOC(F)(F)F 301.4, C-H in methane, C 438.0; formed C-C in CCC#N 350.1, N-H in NC(=S)NOC(F)(F)F 419.3; ΔH 739.4 - 769.4 = -30.0 kJ/mol